Geometry and vibrations (computed, isolated molecules, Å, at the energy minimum):

OC(O)Cc1ccco1, C6H8O3:

Vibrational wavenumbers, cm⁻¹: 46, 91, 138, 272, 307, 333, 401, 451, 553, 598, 609, 640, 740, 788, 824, 878, 895, 900, 912, 951, 1028, 1066, 1107, 1112, 1175, 1214, 1224, 1241, 1289, 1337, 1381, 1413, 1432, 1467, 1484, 1556, 1654, 3055, 3068, 3125, 3261, 3272, 3296, 3782, 3838
Zero-point energy: 86.1 kcal/mol
Entropy at 298.15 K (vibrations below 60 cm^-1 counted as 60): 375.9 J/(mol K)
Rotational constants (GHz): 3.412, 1.165, 1.043

17
C6H8O3
O 1.2261 -0.0162 -0.6574
H -2.7455 0.4266 -1.1170
H -1.0508 -1.3231 -1.3664
H -0.1411 1.3074 -1.5380
C -1.7371 0.5903 -0.7334
C 2.3859 0.0227 0.0611
C 0.2854 -0.6223 0.1343
H 3.2270 0.4734 -0.4305
H -2.1363 2.1698 0.2839
O -1.7797 1.3002 0.4793
C -1.0782 -0.7525 -0.4375
C 2.2076 -0.5439 1.2754
O -1.0840 1.3146 -1.7357
H -1.6955 -1.2931 0.2776
H 0.3257 -1.4407 2.1392
H 2.9536 -0.6514 2.0417
C 0.8370 -0.9618 1.3236

OCC(O)(O)C(F)(F)F, C3H5F3O3:

Vibrational wavenumbers, cm⁻¹: 76, 113, 169, 236, 282, 342, 351, 353, 406, 409, 464, 512, 566, 597, 609, 730, 813, 951, 988, 1090, 1132, 1150, 1226, 1237, 1252, 1304, 1375, 1399, 1427, 1478, 1508, 3080, 3152, 3754, 3817, 3821
Zero-point energy: 60.3 kcal/mol
Entropy at 298.15 K (vibrations below 60 cm^-1 counted as 60): 384.6 J/(mol K)
Rotational constants (GHz): 2.594, 1.250, 1.215

14
C3H5F3O3
C -1.4830 -0.1011 0.5365
H -0.0445 -0.9762 -1.6035
O 1.7904 -0.1965 -1.2810
H 0.0061 0.8010 -1.6920
H 2.1701 0.6435 -1.0092
H 0.4702 1.2450 1.7084
C 0.0278 0.0063 0.3069
C 0.3855 -0.0769 -1.1714
F -1.7770 0.0596 1.8272
O 0.4755 1.2595 0.7466
F -1.9563 -1.2816 0.1460
F -2.1280 0.8432 -0.1509
H 1.4600 -1.1954 0.6114
O 0.6033 -1.0305 1.0250

OCC(O)(O)CCCl, C4H9ClO3:

Vibrational wavenumbers, cm⁻¹: 57, 111, 147, 203, 244, 307, 365, 405, 428, 441, 461, 507, 568, 648, 680, 808, 892, 939, 955, 1019, 1069, 1100, 1120, 1162, 1213, 1236, 1295, 1337, 1346, 1363, 1391, 1430, 1466, 1484, 1490, 1504, 3042, 3045, 3106, 3113, 3128, 3178, 3773, 3785, 3810
Zero-point energy: 87.4 kcal/mol
Entropy at 298.15 K (vibrations below 60 cm^-1 counted as 60): 389.2 J/(mol K)
Rotational constants (GHz): 3.800, 0.901, 0.853

17
C4H9ClO3
C 0.0483 0.1673 0.3525
H 1.4570 1.7607 0.0628
C -0.2334 -1.6236 -1.4518
H -1.5203 -0.8028 0.9529
H 0.5848 -2.1803 -1.0093
O 0.7398 1.8211 1.9480
O -1.1561 0.0790 1.0827
C -0.1309 -0.1489 -1.1268
H -0.0991 1.6673 2.3930
H 1.2837 -0.3671 1.7065
C 0.5087 1.6010 0.5704
H -0.2392 2.2903 0.1723
Cl -1.7442 -2.3693 -0.8245
H -0.2550 -1.7816 -2.5250
H 0.7493 0.2231 -1.6574
O 1.0086 -0.7240 0.8541
H -1.0019 0.3879 -1.5004

OCC(O)(O)CCl, C3H7ClO3:

Vibrational wavenumbers, cm⁻¹: 101, 126, 200, 235, 310, 332, 378, 439, 440, 470, 563, 600, 774, 814, 917, 945, 1060, 1091, 1114, 1170, 1225, 1262, 1292, 1294, 1386, 1424, 1466, 1492, 1510, 3051, 3113, 3131, 3189, 3789, 3796, 3821
Zero-point energy: 69.1 kcal/mol
Entropy at 298.15 K (vibrations below 60 cm^-1 counted as 60): 365.3 J/(mol K)
Rotational constants (GHz): 3.678, 1.370, 1.247

14
C3H7ClO3
H -0.5192 -1.3892 -1.7864
C -0.5798 -0.1662 1.1641
O -1.1655 -0.6883 -1.6658
H -1.2119 0.6796 1.4132
O 1.1936 -0.8980 -0.2941
C 0.3506 0.1840 0.0122
H -1.1695 1.2444 -1.0704
C -0.4483 0.4520 -1.2546
H -1.1766 -1.0391 0.9254
H 0.2604 0.7912 -2.0130
H 1.5480 -1.2544 0.5270
Cl 0.3833 -0.5493 2.6250
H 1.4723 1.2764 1.1422
O 1.0626 1.3570 0.2750

OCC(O)(O)F, C2H5FO3:

Vibrational wavenumbers, cm⁻¹: 126, 227, 286, 359, 370, 421, 478, 553, 564, 655, 816, 935, 1060, 1098, 1137, 1190, 1241, 1357, 1395, 1407, 1502, 1519, 3076, 3154, 3788, 3820, 3834
Zero-point energy: 52.0 kcal/mol
Entropy at 298.15 K (vibrations below 60 cm^-1 counted as 60): 327.6 J/(mol K)
Rotational constants (GHz): 5.305, 2.909, 2.882

11
C2H5FO3
H -1.2486 -0.6765 1.0964
C 0.3837 -0.5453 -0.7116
C 0.0989 0.4500 0.3930
H 0.8660 -0.0311 -1.5421
H 1.0453 -1.3147 -0.3252
H -1.3508 -0.5309 -1.5673
F -0.7371 1.4240 -0.1610
O -0.5620 -0.1043 1.4574
O -0.8223 -1.1768 -1.0925
O 1.2526 1.0316 0.8088
H 1.0744 1.4740 1.6442

OCCC(O)(O)CBr, C4H9BrO3:

Vibrational wavenumbers, cm⁻¹: 66, 91, 133, 212, 225, 275, 287, 367, 385, 434, 444, 518, 612, 635, 691, 802, 879, 888, 959, 1011, 1034, 1091, 1101, 1178, 1199, 1262, 1267, 1281, 1331, 1356, 1395, 1446, 1459, 1471, 1492, 1526, 3039, 3060, 3098, 3111, 3116, 3186, 3721, 3782, 3861
Zero-point energy: 86.9 kcal/mol
Entropy at 298.15 K (vibrations below 60 cm^-1 counted as 60): 401.5 J/(mol K)
Rotational constants (GHz): 4.107, 0.588, 0.576

17
C4H9BrO3
C 0.4876 0.4679 -0.1451
O 0.2854 1.2537 0.9921
H 2.5098 0.0733 0.4933
H -2.8937 -0.2062 1.2965
Br 2.7000 2.1850 -0.7869
O -1.9425 -0.3177 1.3192
H 0.1371 1.8799 -1.3960
O -0.1945 0.9854 -1.2611
C -1.5369 -1.0344 0.1483
H -0.6021 1.0499 1.3155
C 1.9879 0.4234 -0.3906
H -1.8458 -2.0784 0.2267
C -0.0285 -0.9589 0.0446
H -1.9875 -0.5930 -0.7396
H 0.2807 -1.5639 -0.8084
H 2.2172 -0.1924 -1.2532
H 0.4258 -1.3738 0.9446